Distorted molecules: calculated positions (Å), displacements from the relaxed shape (Å), forces (kcal/mol/Å, ±0.2) and work on the way back, half of force times distance (kcal/mol); atoms in the order of the SMILES, hydrogens last

C=C[C@@H](OC)O/C=C/[N+](=O)[O-]:

atom x y z dx dy dz Fx Fy Fz work
C1 -0.017 -2.621 -0.863 0.034 0.036 0.028 -56.2 6.6 -1.1 0.9
C2 -0.852 -1.778 -0.156 0.009 0.054 0.079 36.1 -110.8 -118.9 7.5
C3 -0.356 -0.941 0.802 0.056 -0.023 -0.058 -40.5 48.9 157.4 6.3
O4 0.956 -0.921 1.015 -0.004 0.028 0.036 34.1 -31.4 -37.8 1.2
C5 1.432 -0.322 2.177 -0.008 -0.046 0.042 5.3 68.8 -52.8 2.7
O6 -0.890 0.368 0.611 0.000 -0.058 -0.006 -6.0 21.1 17.9 0.7
C7 -0.363 1.006 -0.407 0.037 0.009 0.086 -9.7 3.1 -41.4 1.9
C8 -0.805 2.198 -0.803 -0.028 -0.033 0.032 20.1 28.4 -3.5 0.8
N9 -0.179 2.776 -2.031 0.063 -0.047 0.001 -31.1 34.0 -23.2 1.8
O10 -0.698 3.968 -2.262 -0.044 0.024 0.046 54.1 -85.3 1.7 2.2
O11 0.631 2.120 -2.791 0.057 -0.077 -0.093 -56.8 51.7 57.8 6.3
H12 -0.497 -3.272 -1.640 -0.066 0.024 0.035 17.2 15.4 19.2 0.0
H13 1.042 -2.707 -0.689 0.041 0.001 -0.036 0.4 2.5 2.1 0.0
H14 -1.884 -1.773 -0.435 0.033 0.004 0.032 -9.6 5.9 6.2 0.0
H15 -0.900 -1.189 1.827 -0.002 -0.030 0.018 19.4 5.9 -35.4 0.4
H16 1.213 0.773 2.080 -0.009 -0.017 -0.007 7.2 -16.3 11.5 -0.1
H17 2.485 -0.459 2.150 -0.028 -0.029 -0.007 17.3 -3.6 6.3 0.2
H18 0.987 -0.688 3.017 -0.004 0.010 -0.019 -26.8 -27.1 54.3 0.6
H19 0.273 0.479 -1.099 -0.033 0.039 -0.006 11.0 -5.4 3.8 0.3
H20 -1.452 2.871 -0.199 0.021 0.016 0.104 14.6 -12.4 -24.3 1.2

Sum of the work: 35.0 kcal/mol. Energy above the relaxed shape: 35.5 kcal/mol

OC/C=C(\F)C1CC1:

atom x y z dx dy dz Fx Fy Fz work
O1 2.535 -2.004 0.314 0.000 0.000 0.000 -0.1 0.1 0.0 0.0
C2 2.256 -0.726 0.877 0.000 0.000 0.000 0.1 0.2 1.2 0.0
C3 1.168 -0.022 0.135 0.000 0.000 0.000 0.2 0.5 0.0 0.0
C4 0.015 0.372 0.669 0.000 0.000 0.000 1.8 -0.9 0.8 0.0
F5 -0.204 0.182 1.994 0.000 0.000 0.000 -0.4 0.2 -0.2 0.0
C6 -1.130 1.019 0.015 0.000 0.000 0.000 3.8 -2.8 -3.0 0.0
C7 -2.267 0.156 -0.476 0.000 0.000 0.000 1.4 -2.9 -2.9 0.0
C8 -1.364 0.847 -1.455 0.000 0.000 0.000 60.8 -56.5 -45.4 0.0
H9 1.734 -2.528 0.377 0.000 0.000 0.000 0.0 0.0 -0.1 0.0
H10 2.005 -0.809 1.935 0.000 0.000 0.000 0.1 0.0 -0.5 0.0
H11 3.188 -0.170 0.794 0.000 0.000 0.000 -0.2 -0.2 -0.1 0.0
H12 1.319 0.164 -0.919 0.000 0.000 0.000 -0.3 -0.2 0.8 0.0
H13 -1.412 1.968 0.450 0.000 0.000 0.000 0.6 1.1 -0.5 0.0
H14 -3.270 0.531 -0.346 0.000 0.000 0.000 -0.1 0.0 -1.0 0.0
H15 -2.153 -0.911 -0.363 0.000 0.000 0.000 -0.1 0.4 0.6 0.0
H16 -0.460 0.051 -2.174 0.208 -0.184 -0.167 -71.3 63.5 55.0 17.8
H17 -1.752 1.698 -1.992 0.000 0.000 0.000 3.7 -2.5 -4.6 0.0

Sum of the work: 17.8 kcal/mol. Energy above the relaxed shape: 24.2 kcal/mol

C#C/C=C\C(=C)c1ccc(C)cc1:

atom x y z dx dy dz Fx Fy Fz work
C1 4.231 -0.912 -2.626 0.008 -0.010 0.040 -93.3 56.8 -31.7 1.3
C2 3.111 -0.295 -2.872 -0.017 0.117 -0.059 160.2 -99.0 34.1 8.2
C3 1.790 0.083 -3.074 -0.052 -0.060 -0.007 20.4 19.0 47.2 1.3
C4 0.976 0.569 -2.121 0.003 -0.019 0.019 211.8 -68.2 72.1 -1.7
C5 1.219 0.624 -0.686 0.049 -0.009 -0.003 -281.0 -70.6 -118.4 6.4
C6 2.192 1.001 -0.123 -0.160 0.041 0.014 362.0 83.0 136.6 26.3
C7 -0.062 0.356 0.113 -0.047 0.038 -0.035 160.4 124.3 70.7 2.6
C8 -0.941 -0.460 -0.266 0.013 0.158 0.018 -151.4 -192.6 -90.2 17.0
C9 -1.999 -1.002 0.518 0.058 -0.064 0.018 -64.9 13.3 47.4 1.9
C10 -2.303 -0.420 1.799 -0.042 -0.090 0.063 146.2 92.9 -73.9 9.6
C11 -3.301 -0.611 2.729 0.142 0.070 0.136 -158.3 -24.3 -177.9 24.2
C12 -1.373 0.641 2.184 -0.047 0.024 0.022 76.2 -9.8 -53.6 2.5
C13 -0.099 0.980 1.392 0.126 0.042 0.009 -202.2 -121.4 -9.3 15.3
H14 5.243 -1.382 -2.573 0.060 -0.054 -0.062 -37.1 19.8 0.1 1.7
H15 1.474 0.127 -4.051 -0.072 -0.056 0.057 -18.4 -1.0 -49.2 0.7
H16 0.208 0.773 -2.548 0.199 -0.156 -0.051 -228.4 66.4 -84.0 25.8
H17 3.279 1.207 -0.741 0.082 -0.019 0.012 -76.4 -8.2 35.7 2.8
H18 2.480 0.950 1.012 -0.007 -0.010 0.077 -28.5 6.2 -51.6 1.9
H19 -0.929 -1.097 -1.252 -0.114 0.016 -0.016 14.7 41.6 35.4 0.8
H20 -2.834 -1.760 0.210 -0.065 -0.088 0.065 48.6 29.2 -2.3 2.9
H21 -3.114 -1.244 3.372 0.023 0.042 -0.076 50.6 -138.2 156.3 8.3
H22 -3.960 0.089 3.079 -0.037 -0.127 0.096 -21.9 56.2 13.4 2.5
H23 -4.105 -1.356 1.978 0.077 -0.109 -0.052 33.8 41.9 52.5 2.3
H24 -1.495 1.130 3.140 -0.023 0.012 0.030 -2.7 1.8 1.6 -0.1
H25 0.515 1.631 1.769 0.047 -0.064 0.045 79.4 80.8 39.2 -0.2

Sum of the work: 164.4 kcal/mol. Energy above the relaxed shape: 164.2 kcal/mol

CN(CCC#N)C(=O)CB(O)O:

atom x y z dx dy dz Fx Fy Fz work
C1 0.582 -1.526 0.560 0.003 0.009 -0.073 36.7 55.8 93.9 3.1
N2 0.846 -0.280 -0.262 0.042 0.124 -0.014 -6.4 -374.8 -104.5 22.6
C3 1.106 -0.773 -1.682 -0.055 -0.078 -0.058 32.6 257.1 4.2 11.0
C4 -0.009 -0.291 -2.703 -0.054 0.028 -0.092 118.6 -5.9 0.5 3.3
C5 -1.149 -0.783 -2.215 0.095 -0.002 -0.111 -263.5 -89.0 138.0 20.1
N6 -2.162 -1.162 -1.582 0.066 -0.029 0.026 147.2 52.4 -91.8 -2.9
C7 0.775 0.853 0.016 0.058 -0.059 -0.086 -26.5 355.8 75.0 14.5
O8 0.923 1.821 -0.844 0.001 0.039 -0.108 -5.7 -56.8 46.3 3.6
C9 0.388 1.219 1.528 0.052 -0.041 0.014 -36.7 68.9 -50.3 2.7
B10 -1.215 0.950 1.897 -0.012 -0.144 -0.012 28.5 98.7 99.2 7.9
O11 -1.674 1.601 3.188 -0.034 -0.001 0.090 -75.9 -97.2 -127.0 4.4
O12 -2.229 0.550 1.200 -0.082 0.094 0.015 7.2 -63.5 -94.0 4.0
H13 0.109 -1.096 1.630 -0.104 0.107 0.034 41.1 -38.9 -61.5 5.3
H14 -0.149 -2.197 0.207 0.022 0.002 0.003 -22.0 -6.2 -26.8 0.3
H15 1.587 -2.133 0.664 0.084 -0.037 -0.119 -44.7 32.7 4.3 2.7
H16 2.110 -0.162 -1.849 0.056 -0.025 0.050 -45.1 -36.6 -13.1 1.1
H17 1.234 -1.704 -1.626 -0.139 0.056 0.061 20.8 -169.2 2.3 6.1
H18 -0.008 0.756 -2.771 -0.011 -0.007 -0.065 2.3 33.8 0.5 0.1
H19 0.229 -0.730 -3.637 -0.005 0.025 -0.047 6.5 -7.6 -25.8 -0.5
H20 0.967 0.709 2.225 0.034 0.014 -0.008 29.9 -18.4 27.1 -0.3
H21 0.592 2.434 1.659 -0.017 0.125 0.025 -13.6 -75.3 -10.3 4.7
H22 -0.990 1.961 3.595 -0.032 -0.098 0.008 106.5 57.1 65.8 4.2
H23 -1.859 0.098 0.338 0.038 0.013 0.002 -37.9 27.1 48.1 0.5

Sum of the work: 118.7 kcal/mol. Energy above the relaxed shape: 116.3 kcal/mol

C=C[C@@H](S/C=C\CC)c1ccc(N)cc1:

atom x y z dx dy dz Fx Fy Fz work
C1 3.337 -0.204 0.987 0.081 0.060 0.018 -48.1 -84.4 29.3 4.2
C2 2.324 0.333 0.324 0.008 -0.033 0.058 -0.9 -0.6 -15.4 0.4
C3 1.020 -0.289 0.030 0.059 -0.081 0.033 -15.5 158.2 -65.2 7.9
S4 -0.331 0.802 1.043 0.007 0.053 0.169 -12.6 -10.1 -80.9 7.1
C5 0.013 0.260 2.570 -0.136 -0.221 0.033 28.9 68.4 118.2 7.6
C6 -0.881 0.604 3.780 -0.191 0.079 0.201 202.6 -53.2 -139.9 35.5
C7 -2.205 0.738 3.591 -0.039 -0.007 0.075 -130.5 -30.4 -24.5 -1.7
C8 -2.964 -0.316 4.434 -0.033 -0.020 0.105 91.6 -51.1 -42.5 3.2
C9 0.664 -0.213 -1.497 0.059 -0.015 -0.030 27.5 194.3 105.0 2.2
C10 0.544 1.047 -2.174 0.059 0.050 0.005 -39.9 -13.4 -58.3 1.7
C11 0.095 0.972 -3.668 -0.072 -0.024 -0.140 77.5 235.2 262.9 24.0
C12 -0.032 -0.144 -4.108 0.008 0.063 0.100 -6.9 -281.5 -208.0 19.3
N13 -0.383 -0.154 -5.528 0.039 0.053 0.024 18.4 53.7 -50.3 -1.2
C14 0.284 -1.444 -3.546 0.208 -0.041 -0.046 31.1 255.0 146.4 5.4
C15 0.508 -1.302 -2.125 0.116 0.090 0.024 -21.6 -45.8 -206.3 5.8
H16 3.172 -1.315 1.443 0.090 -0.067 0.060 19.2 67.0 -22.5 2.1
H17 4.172 0.389 1.162 -0.052 0.204 0.023 37.2 8.6 8.7 0.0
H18 2.491 1.296 -0.143 -0.013 -0.056 -0.003 -5.3 3.9 2.2 0.1
H19 0.812 -1.163 0.376 -0.104 0.069 0.008 -15.9 -128.5 50.4 3.4
H20 1.218 0.465 2.554 0.008 0.141 -0.132 -60.2 -33.6 32.2 4.7
H21 -0.367 0.320 4.631 -0.109 -0.069 0.065 10.3 -1.9 46.9 -1.0
H22 -2.586 1.665 3.910 -0.189 -0.078 0.010 -10.9 35.8 9.6 0.3
H23 -2.486 0.646 2.510 0.010 -0.082 0.034 4.9 2.2 18.8 -0.3
H24 -2.590 -0.298 5.430 0.022 -0.014 0.058 -2.1 -3.8 18.5 -0.5
H25 -3.929 -0.207 4.328 0.073 -0.103 0.025 -119.3 29.7 6.0 5.8
H26 -2.904 -1.369 3.983 -0.151 -0.072 0.047 20.4 29.4 16.2 2.2
H27 0.498 2.077 -1.734 -0.134 0.136 -0.063 11.4 -31.5 -1.4 2.9
H28 0.034 1.940 -4.083 -0.034 0.008 -0.022 -10.4 10.0 -22.8 -0.5
H29 -0.108 -0.954 -6.110 0.075 0.095 -0.061 -0.5 9.7 19.7 0.2
H30 -0.005 0.774 -6.076 0.131 0.163 -0.013 -29.3 -72.9 46.1 8.2
H31 0.002 -2.252 -3.891 0.093 0.092 0.118 -53.6 -176.3 -85.7 15.7
H32 0.445 -2.142 -1.693 -0.031 0.190 -0.076 2.1 -142.1 86.8 16.8

Sum of the work: 181.5 kcal/mol. Energy above the relaxed shape: 181.9 kcal/mol